**Computed isomers of C6H13NO (gas phase, 298.15 K, ±1.5 kJ/mol)**

{"isomer": "N[C@@H](CO)CC1CC1", "delta_h_relative_to_the_lowest_isomer_listed_kj_per_mol": 121.0}
{"isomer": "CCC(=O)N(C)CC", "delta_h_relative_to_the_lowest_isomer_listed_kj_per_mol": 0.0}
{"isomer": "C=C[C@@H](CN)CCO", "delta_h_relative_to_the_lowest_isomer_listed_kj_per_mol": 102.9}
{"isomer": "COC/C=C/N(C)C", "delta_h_relative_to_the_lowest_isomer_listed_kj_per_mol": 174.5}
{"isomer": "CC/C(O)=C/N(C)C", "delta_h_relative_to_the_lowest_isomer_listed_kj_per_mol": 102.3}
{"isomer": "CN1CC[C@@H](CO)C1", "delta_h_relative_to_the_lowest_isomer_listed_kj_per_mol": 71.9}
{"isomer": "OCC[C@@H]1CCCN1", "delta_h_relative_to_the_lowest_isomer_listed_kj_per_mol": 53.8}
{"isomer": "C1CNCCCOC1", "delta_h_relative_to_the_lowest_isomer_listed_kj_per_mol": 116.6}